# Conformers of CC(=O)OC[C@](O)(S)C#N (computed, isolated molecules, atoms numbered as in the SMILES, hydrogens last, ±0.4 kJ/mol)

conformer: shape, ΔE (kJ/mol)
1: C1-C2-O4-C5 -175°; C2-O4-C5-C6 -72°; O4-C5-C6-O7 91°; C5-C6-O7-H16 -42°; C5-C6-S8-H17 -174°; hydrogen bond O7-H···O3 1.84 Å, 0.00
2: C1-C2-O4-C5 -178°; C2-O4-C5-C6 -71°; O4-C5-C6-O7 92°; C5-C6-O7-H16 -43°; C5-C6-S8-H17 -175°; hydrogen bond O7-H···O3 1.84 Å, 0.08
3: C1-C2-O4-C5 174°; C2-O4-C5-C6 84°; O4-C5-C6-O7 -72°; C5-C6-O7-H16 6°; C5-C6-S8-H17 -72°; hydrogen bond O7-H···O3 1.83 Å, 4.47
4: C1-C2-O4-C5 179°; C2-O4-C5-C6 -104°; O4-C5-C6-O7 -176°; C5-C6-O7-H16 -171°; C5-C6-S8-H17 48°, 5.50
5: C1-C2-O4-C5 179°; C2-O4-C5-C6 -179°; O4-C5-C6-O7 67°; C5-C6-O7-H16 -170°; C5-C6-S8-H17 55°, 9.12